Calculated conformers of C/N=C(\CC(C)C)c1ccc(Cl)cc1 (gas phase, atoms numbered as in the SMILES, hydrogens last, machine-learned potential, ±0.1 kcal/mol)

| conformer | shape | ΔE (kcal/mol) |
| --- | --- | --- |
| 1 | N2-C3-C4-C5 -109°; C3-C4-C5-C6 65°; N2-C3-C8-C9 14° | 0.00 |
| 2 | N2-C3-C4-C5 75°; C3-C4-C5-C6 62°; N2-C3-C8-C9 10° | 0.65 |
| 3 | N2-C3-C4-C5 -87°; C3-C4-C5-C6 173°; N2-C3-C8-C9 22° | 0.94 |
| 4 | N2-C3-C4-C5 -94°; C3-C4-C5-C6 -63°; N2-C3-C8-C9 -150° | 1.92 |